Computed geometry (gas phase, Å, at the energy minimum)

O=[N+]([O-])[C@]1(B(O)O)C[C@H]1C[C@@H]1CCCCCO1, C10H18BNO5

Rotational constants (GHz): 0.961, 0.225, 0.202

35
C10H18BNO5
H 0.637 1.421 -0.518
C -0.681 -0.254 -0.652
O 2.322 2.801 0.410
H -1.394 -1.717 1.589
H 2.666 3.645 0.109
H 1.714 -1.342 0.330
C 0.719 0.345 -0.664
H -1.682 1.367 -1.562
C 1.578 -0.270 0.407
C -3.113 -1.537 0.288
H -2.723 -1.377 -2.388
C 2.865 0.417 0.904
C -2.049 -0.929 1.199
O 5.074 -0.313 0.815
H 1.727 -0.453 2.594
O 4.554 2.186 0.047
O -1.273 0.088 0.594
H -2.524 -0.439 2.047
C 1.633 0.253 1.784
H 1.110 1.175 1.988
B 3.302 1.853 0.422
H -3.454 0.179 -2.708
C -2.883 -0.381 -1.965
H 5.135 1.420 0.145
H 1.169 0.172 -1.644
H -0.603 -1.346 -0.737
H -4.713 -0.884 -0.985
H -3.852 0.433 -0.209
O 3.626 -1.619 1.729
C -1.533 0.306 -1.782
H -2.697 -2.374 -0.277
H -3.887 -1.960 0.931
N 3.924 -0.575 1.177
C -3.720 -0.536 -0.696
H -0.973 0.247 -2.719

O=[N+]([O-])[C@]1(B(O)O)C[C@@H]1C[C@H]1CCCCCO1, C10H18BNO5

Rotational constants (GHz): 0.795, 0.273, 0.247

35
C10H18BNO5
H 1.684 0.120 1.184
C 1.578 0.334 -1.556
C 0.432 0.206 -0.548
C -0.297 -1.861 -1.530
H 1.172 0.447 -2.564
C -0.276 0.576 1.835
H -0.576 -1.183 -2.343
C 0.873 -2.748 -1.919
B -2.892 0.936 2.062
C -0.441 1.516 2.966
H -0.809 1.141 3.908
O -0.398 3.460 1.022
H -3.743 1.843 0.617
C 2.560 -0.838 -1.557
C -1.466 1.562 1.852
H 1.166 1.744 0.751
H 1.144 -3.325 -1.032
O -2.206 2.808 0.049
H 3.521 -0.486 -1.936
C 0.836 0.710 0.829
N -1.340 2.695 0.922
H 2.735 -1.190 -0.537
O -2.973 0.031 3.077
H 1.874 -1.597 -3.434
O -0.002 -1.130 -0.350
H -0.610 -0.439 1.996
H 2.912 -2.707 -2.565
H -3.853 -0.348 3.138
H -1.167 -2.478 -1.302
H 2.099 1.268 -1.338
H 0.537 -3.462 -2.675
H -0.417 0.803 -0.908
O -3.982 1.225 1.319
H 0.229 2.361 3.004
C 2.093 -1.996 -2.438

O=[N+]([O-])C1(Br)CCOCC1, C5H8BrNO3

Rotational constants (GHz): 1.459, 0.742, 0.660

18
C5H8BrNO3
C 0.297 0.170 0.953
H -0.857 1.864 0.457
H -0.452 1.807 -1.968
H -1.765 -1.845 -0.906
N 1.681 -0.419 0.642
O 1.834 -1.612 0.832
H -0.026 -1.628 -1.150
H -1.700 -0.479 1.139
H 0.746 0.519 -1.774
C -0.173 0.950 -1.361
H 0.875 2.085 0.162
C 0.047 1.385 0.084
O -1.233 0.019 -1.460
Br 0.411 0.675 2.826
C -0.934 -1.164 -0.746
O 2.536 0.348 0.237
C -0.769 -0.884 0.745
H -0.518 -1.790 1.289

O=[N+]([O-])[C@]1(C(F)(F)F)CCNC1, C5H7F3N2O2

Rotational constants (GHz): 1.279, 0.990, 0.732

19
C5H7F3N2O2
F -1.016 0.993 -1.925
F 0.472 -0.338 -2.721
C 0.037 -0.380 -0.380
N -0.593 0.481 1.785
H 0.939 1.926 1.874
O 1.215 -1.899 0.905
H 1.219 1.400 -0.840
H -0.373 2.270 0.744
H -1.939 0.256 0.213
H -1.466 -1.266 0.978
C -1.112 -0.286 0.671
O 0.671 -2.532 -1.096
H -0.015 -0.130 2.349
C -0.484 -0.235 -1.804
C 0.260 1.482 1.152
F -1.446 -1.106 -2.090
H 1.927 0.325 0.370
N 0.707 -1.718 -0.194
C 0.998 0.757 0.008

O=[N+]([O-])[C@]1(C(F)F)CC[C@@H]2CCOC[C@H]21, C9H13F2NO3

Rotational constants (GHz): 0.912, 0.474, 0.466

28
C9H13F2NO3
H -0.414 -0.554 -2.125
C 0.905 -0.327 1.727
C 2.123 0.123 -1.950
F -1.577 -2.033 -0.351
O -1.911 1.891 1.999
C -1.263 0.066 0.647
C -0.608 -0.528 1.909
H -0.841 -1.591 1.944
H -1.006 -0.065 2.806
O 1.013 0.931 -2.317
H 3.188 -0.559 -0.209
H 1.485 -1.079 2.259
H 0.159 1.521 0.020
C -2.240 -0.898 -0.011
C 1.066 -0.386 0.215
F -3.197 -1.245 0.884
H 0.870 -1.412 -0.115
C 2.346 0.095 -0.441
C -0.209 0.464 -1.771
H -2.724 -0.495 -0.895
H 2.978 0.548 -2.469
H 2.591 1.100 -0.091
H 1.207 0.657 2.093
O -2.770 1.725 0.019
H -0.985 1.133 -2.136
H 1.966 -0.899 -2.318
C -0.089 0.491 -0.258
N -2.063 1.325 0.934

O=[N+]([O-])[C@]1(C(F)F)CCO1, C4H5F2NO3

Rotational constants (GHz): 1.699, 1.446, 1.023

15
C4H5F2NO3
C 0.980 0.744 -0.030
O 0.631 -1.009 -2.167
C -1.607 0.394 0.064
C 1.375 -0.125 1.172
H 0.715 1.770 0.198
H 1.636 0.689 -0.889
H 2.279 -0.716 1.059
H -2.364 -0.365 0.238
N -0.265 -1.088 -1.348
F -1.921 1.111 -1.040
H 1.346 0.364 2.142
C -0.216 -0.190 -0.117
O -1.206 -1.864 -1.385
O 0.186 -0.956 0.988
F -1.571 1.243 1.114